## Heats of reaction (calculated, isolated molecules, 298.15 K, ±0.6 to 1.3 kcal/mol)

reaction: heat of reaction (kcal/mol); ΔG (kcal/mol); log10 K
COC(=O)c1nc(C(C)C2(C(C)C)CCCCC2F)cnc1N + methane, C = ethane, CC + COC(=O)c1nc(CC2(C(C)C)CCCCC2F)cnc1N: -1.0; -2.9; 2.1
COC(=O)c1nc(C(C)C2(C(C)C)CCCCC2F)cnc1N + chlorine, ClCl = CC(C)C1(C(C)c2cnc(N)c(C(=O)OCCl)n2)CCCCC1F + hydrogen chloride, Cl: -26.4; -25.2; 18.5
COC(=O)c1nc(C(C)C2(C(C)C)CCCCC2F)cnc1N + nitric acid, O[N+](=O)[O-] = COC(=O)c1nc(C(C)C2(C(C)C)CCCCC2F)c([N+](=O)[O-])nc1N + water, O: -25.0; -23.8; 17.4
COC(=O)c1nc(C(C)C2(C(C)C)CCCCC2F)cnc1N + chlorine, ClCl = COC(=O)c1nc(C(C)C2(C(C)C)CCCCC2F)c(Cl)nc1N + hydrogen chloride, Cl: -25.0; -24.5; 18.0
COC(=O)c1nc(C(C)C2(C(C)C)CCCCC2F)cnc1N + chlorine, ClCl = COC(=O)c1nc(C(C)C2(C(C)(C)Cl)CCCCC2F)cnc1N + hydrogen chloride, Cl: -22.1; -21.0; 15.4
COC(=O)c1nc(C(C)C2(C(C)C)CCCCC2F)cnc1N + water, O = CC(C)C1(C(C)c2cnc(N)c(C(=O)O)n2)CCCCC1F + methanol, CO: 6.5; 4.6; -3.3
COC(=O)c1nc(NC(C)=O)c(Cl)c(O)c1C(F)(F)F + chlorine, ClCl = COC(=O)c1nc(NC(=O)CCl)c(Cl)c(O)c1C(F)(F)F + hydrogen chloride, Cl: -22.8; -21.3; 15.6
COC(=O)c1nc(NC(C)=O)c(Cl)c(O)c1C(F)(F)F + methane, C = ethane, CC + COC(=O)c1nc(NC=O)c(Cl)c(O)c1C(F)(F)F: 7.6; 6.5; -4.7
COC(=O)c1nc(NC(C)=O)c(Cl)c(O)c1C(F)(F)F + water, O = acetic acid, CC(=O)O + COC(=O)c1nc(N)c(Cl)c(O)c1C(F)(F)F: -3.9; -6.3; 4.6
COC(=O)c1nc(NC(C)=O)c(Cl)c(O)c1C(F)(F)F + chlorine, ClCl = CC(=O)Nc1nc(C(=O)OCCl)c(C(F)(F)F)c(O)c1Cl + hydrogen chloride, Cl: -26.4; -25.1; 18.4
COC(=O)c1nc(NC(C)=O)c(Cl)c(O)c1C(F)(F)F + water, O = CC(=O)Nc1nc(C(=O)O)c(C(F)(F)F)c(O)c1Cl + methanol, CO: 6.0; 4.8; -3.5
COC(=O)c1nc(NN(C)CO)cnc1OC + chlorine, ClCl = COc1ncc(NN(C)CO)nc1C(=O)OCCl + hydrogen chloride, Cl: -28.1; -26.4; 19.3
COC(=O)c1nc(NN(C)CO)cnc1OC = COC(=O)c1nc(NN(C)C=O)cnc1OC + hydrogen, [H][H]: 5.6; -3.5; 2.6
COC(=O)c1nc(NN(C)CO)cnc1OC + water, O = methanol, CO + COc1ncc(NN(C)CO)nc1C(=O)O: 5.2; 4.1; -3.0
COC(=O)c1nc(NN(C)CO)cnc1OC + nitric acid, O[N+](=O)[O-] = COC(=O)c1nc(NN(C)CO)c([N+](=O)[O-])nc1OC + water, O: -25.1; -22.8; 16.7
COC(=O)c1nc(NN(C)CO)cnc1OC + chlorine, ClCl = COC(=O)c1nc(NN(C)C(O)Cl)cnc1OC + hydrogen chloride, Cl: -36.2; -35.0; 25.7
COC(=O)c1nc(NN(C)CO)cnc1OC + methane, C = methyl formate, COC=O + COc1ncc(NN(C)CO)nc1C: 0.5; -1.9; 1.4
COC(=O)c1nc(NN(C)CO)cnc1OC + chlorine, ClCl = COC(=O)c1nc(NN(C)CO)c(Cl)nc1OC + hydrogen chloride, Cl: -27.0; -26.2; 19.2
COC(=O)c1nc([Si](C)(C)C)c(C(=O)Nc2cncnn2)[nH]1 + chlorine, ClCl = C[Si](C)(C)c1nc(C(=O)OCCl)[nH]c1C(=O)Nc1cncnn1 + hydrogen chloride, Cl: -27.4; -26.2; 19.2
COC(=O)c1nc([Si](C)(C)C)c(C(=O)Nc2cncnn2)[nH]1 + water, O = COC(=O)c1nc([Si](C)(C)C)c(C(=O)O)[nH]1 + Nc1cncnn1: 1.0; -1.2; 0.9
COC(=O)c1nc([Si](C)(C)C)c(C(=O)Nc2cncnn2)[nH]1 + nitric acid, O[N+](=O)[O-] = COC(=O)c1nc([Si](C)(C)C)c(C(=O)Nc2cnc([N+](=O)[O-])nn2)[nH]1 + water, O: -21.9; -20.3; 14.9
COC(=O)c1nc([Si](C)(C)C)c(C(=O)Nc2cncnn2)[nH]1 + chlorine, ClCl = COC(=O)c1nc([Si](C)(C)C)c(C(=O)Nc2cnc(Cl)nn2)[nH]1 + hydrogen chloride, Cl: -26.5; -25.6; 18.8
COC(=O)c1nc([Si](C)(C)C)c(C(=O)Nc2cncnn2)[nH]1 + water, O = methanol, CO + C[Si](C)(C)c1nc(C(=O)O)[nH]c1C(=O)Nc1cncnn1: 3.7; 2.7; -2.0
COC(=O)c1nc([Si](C)(C)C)c(C(=O)Nc2cncnn2)[nH]1 + chlorine, ClCl = COC(=O)c1nc([Si](C)(C)C)c(C(=O)Nc2nncnc2Cl)[nH]1 + hydrogen chloride, Cl: -23.6; -22.5; 16.5
COC(=O)c1nc([Si](C)(C)C)c(C(=O)Nc2cncnn2)[nH]1 + nitric acid, O[N+](=O)[O-] = COC(=O)c1nc([Si](C)(C)C)c(C(=O)Nc2nncnc2[N+](=O)[O-])[nH]1 + water, O: -20.4; -18.0; 13.2
COC(=O)c1nc([Si](C)(C)C)c(C(=O)Nc2cncnn2)[nH]1 + chlorine, ClCl = COC(=O)c1nc([Si](C)(C)CCl)c(C(=O)Nc2cncnn2)[nH]1 + hydrogen chloride, Cl: -24.9; -23.7; 17.4
COC(=O)c1nc[nH]n1 + water, O = methanol, CO + O=C(O)c1nc[nH]n1: 4.1; 3.2; -2.4
COC(=O)c1nc[nH]n1 + chlorine, ClCl = COC(=O)c1n[nH]c(Cl)n1 + hydrogen chloride, Cl: -26.0; -25.5; 18.7
COC(=O)c1nc[nH]n1 + nitric acid, O[N+](=O)[O-] = COC(=O)c1n[nH]c([N+](=O)[O-])n1 + water, O: -21.1; -19.8; 14.5
COC(=O)c1nc[nH]n1 + chlorine, ClCl = O=C(OCCl)c1nc[nH]n1 + hydrogen chloride, Cl: -27.9; -27.3; 20.0
COC(=O)c1ncc(CN(C(C)=O)c2nnon2)nc1C(F)(F)F + nitric acid, O[N+](=O)[O-] = COC(=O)c1nc([N+](=O)[O-])c(CN(C(C)=O)c2nnon2)nc1C(F)(F)F + water, O: -23.4; -21.7; 15.9
COC(=O)c1ncc(CN(C(C)=O)c2nnon2)nc1C(F)(F)F + chlorine, ClCl = COC(=O)c1ncc(C(Cl)N(C(C)=O)c2nnon2)nc1C(F)(F)F + hydrogen chloride, Cl: -24.3; -23.7; 17.4
COC(=O)c1ncc(CN(C(C)=O)c2nnon2)nc1C(F)(F)F + chlorine, ClCl = CC(=O)N(Cc1cnc(C(=O)OCCl)c(C(F)(F)F)n1)c1nnon1 + hydrogen chloride, Cl: -26.8; -25.7; 18.8
COC(=O)c1ncc(CN(C(C)=O)c2nnon2)nc1C(F)(F)F + chlorine, ClCl = COC(=O)c1nc(Cl)c(CN(C(C)=O)c2nnon2)nc1C(F)(F)F + hydrogen chloride, Cl: -30.0; -29.2; 21.4
COC(=O)c1ncc(CN(C(C)=O)c2nnon2)nc1C(F)(F)F + water, O = CC(=O)N(Cc1cnc(C(=O)O)c(C(F)(F)F)n1)c1nnon1 + methanol, CO: 4.9; 4.3; -3.1
COC(=O)c1ncc(CN(C(C)=O)c2nnon2)nc1C(F)(F)F + methane, C = ethane, CC + COC(=O)c1ncc(CN(C=O)c2nnon2)nc1C(F)(F)F: 7.8; 6.6; -4.8
COC(=O)c1ncc(CN(C(C)=O)c2nnon2)nc1C(F)(F)F + water, O = acetic acid, CC(=O)O + COC(=O)c1ncc(CNc2nnon2)nc1C(F)(F)F: -2.1; -4.8; 3.5
COC(=O)c1ncc2c(Cl)nncc2c1C(=O)NC(F)F + chlorine, ClCl = COC(=O)c1nc(Cl)c2c(Cl)nncc2c1C(=O)NC(F)F + hydrogen chloride, Cl: -22.5; -21.7; 15.9
COC(=O)c1ncc2c(Cl)nncc2c1C(=O)NC(F)F + methane, C = COC(=O)c1ncc2c(Cl)nncc2c1C + O=CNC(F)F: 4.7; 1.1; -0.8
COC(=O)c1ncc2c(Cl)nncc2c1C(=O)NC(F)F + chlorine, ClCl = COC(=O)c1ncc2c(Cl)nncc2c1C(=O)NC(F)(F)Cl + hydrogen chloride, Cl: -24.5; -23.1; 16.9
COC(=O)c1ncc2c(Cl)nncc2c1C(=O)NC(F)F + chlorine, ClCl = COC(=O)c1ncc2c(Cl)nnc(Cl)c2c1C(=O)NC(F)F + hydrogen chloride, Cl: -23.6; -23.0; 16.8
COC(=O)c1ncc2c(Cl)nncc2c1C(=O)NC(F)F + water, O = methanol, CO + O=C(O)c1ncc2c(Cl)nncc2c1C(=O)NC(F)F: 4.7; 3.6; -2.6
COC(=O)c1ncc2c(Cl)nncc2c1C(=O)NC(F)F + nitric acid, O[N+](=O)[O-] = COC(=O)c1nc([N+](=O)[O-])c2c(Cl)nncc2c1C(=O)NC(F)F + water, O: -18.0; -16.4; 12.0
COC(=O)c1ncc2c(Cl)nncc2c1C(=O)NC(F)F + chlorine, ClCl = O=C(OCCl)c1ncc2c(Cl)nncc2c1C(=O)NC(F)F + hydrogen chloride, Cl: -26.5; -25.5; 18.7
COC(=O)c1ncc2c(Cl)nncc2c1C(=O)NC(F)F + methane, C = methyl formate, COC=O + Cc1ncc2c(Cl)nncc2c1C(=O)NC(F)F: 3.2; 0.1; -0.1
COC(=O)c1ncc2cc(O)c(NO)cc2c1S + chlorine, ClCl = O=C(OCCl)c1ncc2cc(O)c(NO)cc2c1S + hydrogen chloride, Cl: -28.2; -27.2; 19.9
COC(=O)c1ncc2cc(O)c(NO)cc2c1S + chlorine, ClCl = COC(=O)c1ncc2c(Cl)c(O)c(NO)cc2c1S + hydrogen chloride, Cl: -29.6; -28.9; 21.2
COC(=O)c1ncc2cc(O)c(NO)cc2c1S + nitric acid, O[N+](=O)[O-] = COC(=O)c1ncc2c([N+](=O)[O-])c(O)c(NO)cc2c1S + water, O: -28.0; -25.9; 19.0
COC(=O)c1ncc2cc(O)c(NO)cc2c1S + nitric acid, O[N+](=O)[O-] = COC(=O)c1nc([N+](=O)[O-])c2cc(O)c(NO)cc2c1S + water, O: -27.7; -26.2; 19.2
COC(=O)c1ncc2cc(O)c(NO)cc2c1S + methane, C = methyl formate, COC=O + Cc1ncc2cc(O)c(NO)cc2c1S: 6.6; 3.3; -2.4
COC(=O)c1ncc2cc(O)c(NO)cc2c1S + water, O = methanol, CO + O=C(O)c1ncc2cc(O)c(NO)cc2c1S: -0.7; -1.6; 1.2
COC(=O)c1ncc2cc(O)c(NO)cc2c1S + chlorine, ClCl = COC(=O)c1ncc2cc(O)c(NO)c(Cl)c2c1S + hydrogen chloride, Cl: -18.9; -17.8; 13.0